# Effects of one substituent, calculated (gas phase, 298.15 K, ±0.03 eV)

## Bond dissociation enthalpy

{"substituent": "acetamido", "molecule": "COC(=O)CNC(=O)OCNC(C)=O", "product": "COC(=O)[CH]NC(=O)OCNC(C)=O + [H]", "bond_dissociation_enthalpy_ev": 3.598}
{"substituent": "methoxy", "molecule": "COCOC(=O)NCC(=O)OC", "product": "COCOC(=O)N[CH]C(=O)OC + [H]", "bond_dissociation_enthalpy_ev": 3.608}
{"substituent": "acetoxy", "molecule": "COC(=O)CNC(=O)OCOC(C)=O", "product": "COC(=O)[CH]NC(=O)OCOC(C)=O + [H]", "bond_dissociation_enthalpy_ev": 3.666}
{"substituent": "fluoro", "molecule": "COC(=O)CNC(=O)OCF", "product": "COC(=O)[CH]NC(=O)OCF + [H]", "bond_dissociation_enthalpy_ev": 3.686}
{"substituent": "methylsulfonyl", "molecule": "COC(=O)CNC(=O)OCS(C)(=O)=O", "product": "COC(=O)[CH]NC(=O)OCS(C)(=O)=O + [H]", "bond_dissociation_enthalpy_ev": 3.771}

{"substituent": "bromo", "molecule": "CN(C)c1cccc(Br)n1", "product": "CN(C)c1c[c]cc(Br)n1 + [H]", "bond_dissociation_enthalpy_ev": 4.857}
{"substituent": "methylsulfonyl", "molecule": "CN(C)c1cccc(S(C)(=O)=O)n1", "product": "CN(C)c1c[c]cc(S(C)(=O)=O)n1 + [H]", "bond_dissociation_enthalpy_ev": 4.864}
{"substituent": "hydroxy", "molecule": "CN(C)c1cccc(O)n1", "product": "CN(C)c1c[c]cc(O)n1 + [H]", "bond_dissociation_enthalpy_ev": 4.865}
{"substituent": "carboxy", "molecule": "CN(C)c1cccc(C(=O)O)n1", "product": "CN(C)c1c[c]cc(C(=O)O)n1 + [H]", "bond_dissociation_enthalpy_ev": 4.873}
{"substituent": "nitro", "molecule": "CN(C)c1cccc([N+](=O)[O-])n1", "product": "CN(C)c1c[c]cc([N+](=O)[O-])n1 + [H]", "bond_dissociation_enthalpy_ev": 4.889}

## Hydrolysis of the C(=O)-N bond with O

{"substituent": "methyl", "molecule": "Cc1cccc(C(=O)NCCc2ccccc2)c1", "product": "Cc1cccc(C(=O)O)c1 + NCCc1ccccc1", "reaction_enthalpy_ev": 0.286}
{"substituent": "amino", "molecule": "Nc1cccc(C(=O)NCCc2ccccc2)c1", "product": "NCCc1ccccc1 + Nc1cccc(C(=O)O)c1", "reaction_enthalpy_ev": 0.296}
{"substituent": "hydroxy", "molecule": "O=C(NCCc1ccccc1)c1cccc(O)c1", "product": "NCCc1ccccc1 + O=C(O)c1cccc(O)c1", "reaction_enthalpy_ev": 0.303}
{"substituent": "fluoro", "molecule": "O=C(NCCc1ccccc1)c1cccc(F)c1", "product": "NCCc1ccccc1 + O=C(O)c1cccc(F)c1", "reaction_enthalpy_ev": 0.303}
{"substituent": "chloro", "molecule": "O=C(NCCc1ccccc1)c1cccc(Cl)c1", "product": "NCCc1ccccc1 + O=C(O)c1cccc(Cl)c1", "reaction_enthalpy_ev": 0.309}